Distorted molecules: computed positions (Å) and forces (eV/Å, ±0.009); atoms in the order of the SMILES, hydrogens last

O=CC=C=CCOC(F)(F)F:

Energy above the relaxed shape: 3.66 eV

atom x y z Fx Fy Fz
O1 2.12 -2.38 -3.21 1.98 -2.14 -6.55
C2 1.88 -1.54 -2.45 -1.33 -2.79 4.16
C3 1.54 -2.23 -1.21 -1.49 12.49 5.40
C4 1.25 -1.14 -0.14 -1.04 -2.07 -1.14
C5 0.77 -0.26 0.82 -0.67 -2.54 -3.09
C6 -0.79 0.14 0.99 5.86 1.46 -1.13
O7 -0.72 1.57 0.61 1.71 -0.42 1.95
C8 -1.78 2.22 0.96 -3.57 -0.30 -1.78
F9 -2.33 1.97 2.17 1.42 0.92 -0.13
F10 -2.77 1.70 0.14 -0.25 1.14 0.07
F11 -1.67 3.54 0.71 0.00 -1.54 0.80
H12 1.80 -0.50 -2.53 0.09 1.86 -0.34
H13 1.40 -3.07 -0.74 -0.12 -5.18 0.99
H14 1.54 0.21 1.36 0.36 0.67 0.97
H15 -1.24 -0.30 0.18 -1.83 -1.49 -0.91
H16 -0.98 -0.03 2.01 -1.13 -0.06 0.73

C=C[C@H](CCl)O/C=C\c1ccccc1:

Energy above the relaxed shape: 2.46 eV

atom x y z Fx Fy Fz
C1 -0.16 2.05 -1.84 -4.20 -1.99 -7.43
C2 0.47 2.84 -1.12 3.45 5.55 2.82
C3 0.98 2.45 0.19 1.69 0.47 3.38
C4 2.54 2.41 0.24 1.21 1.36 -3.56
Cl5 3.32 2.24 1.77 -0.08 -0.60 0.94
O6 0.60 1.17 0.64 2.53 -1.32 -1.69
C7 -0.60 1.01 1.12 -0.77 6.10 1.53
C8 -1.31 -0.04 1.14 -4.32 -2.08 2.08
C9 -1.06 -1.33 0.68 2.73 -4.93 -2.92
C10 -1.99 -2.42 0.66 -2.59 6.12 2.97
C11 -1.85 -3.63 0.18 -0.94 -2.93 -1.12
C12 -0.67 -3.87 -0.45 2.03 -5.08 -1.86
C13 0.37 -2.98 -0.52 -0.38 1.34 0.82
C14 0.20 -1.70 0.07 -1.68 -0.55 0.32
H15 -0.39 1.04 -1.72 -0.08 -1.48 1.17
H16 -0.58 2.33 -2.89 1.01 -0.01 2.01
H17 0.76 3.93 -1.39 -0.78 -1.95 0.28
H18 0.67 3.11 1.04 0.10 0.16 -1.00
H19 3.07 3.37 -0.17 -1.67 -1.31 0.45
H20 2.91 1.65 -0.54 -0.57 0.54 1.50
H21 -0.99 2.01 1.55 0.24 -1.76 -0.49
H22 -2.29 0.00 1.69 0.93 0.49 -0.56
H23 -2.96 -2.10 1.10 0.56 -0.59 -0.24
H24 -2.69 -4.39 0.20 1.15 0.95 0.08
H25 -0.50 -5.02 -0.84 -0.32 3.09 0.73
H26 1.33 -3.19 -0.97 -0.03 -0.27 -0.10
H27 1.00 -1.02 0.07 0.79 0.66 -0.11

C=C[C@H](OC(=O)Cc1cccs1)C(C)(C)C:

Energy above the relaxed shape: 0.95 eV

atom x y z Fx Fy Fz
C1 3.63 0.50 1.66 0.02 0.00 0.00
C2 2.69 0.69 0.74 -0.03 0.05 -0.02
C3 1.30 0.16 0.87 -0.18 -0.08 0.00
O4 1.03 -0.57 -0.36 0.03 0.02 0.01
C5 0.65 -1.85 -0.25 -0.03 -0.01 -0.02
O6 0.59 -2.47 0.78 0.00 0.00 0.03
C7 0.27 -2.40 -1.60 -0.02 0.01 -0.01
C8 -1.05 -1.84 -2.03 0.00 -0.01 -0.02
C9 -2.30 -2.28 -1.69 0.00 0.00 -0.01
C10 -3.34 -1.47 -2.20 -0.01 -0.01 0.01
C11 -2.86 -0.41 -2.93 0.02 0.01 -0.01
S12 -1.15 -0.41 -2.99 -0.01 -0.01 0.01
C13 0.21 1.23 1.05 1.26 1.03 1.12
C14 -1.11 0.63 1.27 -1.43 -2.98 -6.60
C15 0.44 1.93 2.38 0.85 0.49 0.19
C16 0.23 2.25 -0.09 -0.24 -0.11 0.01
H17 4.62 0.90 1.55 -0.02 -0.01 0.00
H18 3.42 -0.07 2.56 0.00 0.00 0.01
H19 2.92 1.25 -0.16 0.00 -0.01 0.01
H20 1.24 -0.54 1.69 0.01 -0.01 0.00
H21 1.05 -2.16 -2.32 0.00 0.00 0.01
H22 0.19 -3.49 -1.51 0.01 0.01 0.00
H23 -2.46 -3.16 -1.08 0.01 0.00 0.00
H24 -4.39 -1.65 -2.04 0.01 0.00 0.00
H25 -3.43 0.35 -3.44 0.00 0.00 0.00
H26 -1.40 0.08 0.12 0.57 1.27 2.80
H27 -1.93 1.27 1.30 -0.95 1.25 0.75
H28 -1.19 -0.23 1.84 0.12 -0.93 1.60
H29 -0.34 2.66 2.56 0.01 -0.01 -0.03
H30 1.40 2.45 2.40 0.04 0.07 0.13
H31 0.42 1.21 3.21 0.01 0.01 -0.03
H32 0.12 1.76 -1.06 -0.02 -0.02 0.00
H33 1.16 2.82 -0.09 -0.01 -0.04 0.05
H34 -0.59 2.96 0.03 0.00 0.00 -0.01

N#C[C@H](O)[C@H](O)CN:

Energy above the relaxed shape: 5.18 eV

atom x y z Fx Fy Fz
N1 3.08 -0.28 0.33 -6.46 2.53 -3.13
C2 2.03 0.09 -0.25 8.82 -3.30 3.43
C3 0.96 0.14 -1.16 -2.74 7.30 14.43
O4 0.56 1.70 -1.07 -0.91 -3.18 2.19
C5 -0.08 -0.75 -0.73 -4.97 2.56 5.66
O6 -1.30 -0.50 -1.33 -0.74 3.42 -1.92
C7 -0.42 -0.72 0.94 -7.05 4.28 -4.42
N8 -0.75 0.79 1.33 -1.23 -3.00 -6.85
H9 1.06 -0.06 -1.98 3.20 -2.77 -15.65
H10 0.19 1.68 -0.07 0.64 0.13 -2.44
H11 0.08 -1.73 -0.64 1.33 -4.02 -1.47
H12 -1.38 0.55 -1.57 0.71 -3.76 1.03
H13 0.35 -0.85 1.46 6.27 -2.16 4.18
H14 -1.35 -1.35 1.18 1.91 0.71 -0.64
H15 -0.59 1.00 2.21 1.01 0.84 5.41
H16 -1.75 0.87 1.14 0.21 0.42 0.18

FC/C=C/C=N\Br:

Energy above the relaxed shape: 5.18 eV

atom x y z Fx Fy Fz
F1 -0.79 -1.94 -1.11 -4.33 -3.59 0.25
C2 0.37 -1.52 -1.44 2.48 0.89 -3.87
C3 0.56 -0.43 -0.66 4.59 12.96 6.08
C4 -0.22 0.38 0.31 -4.09 -12.63 -6.86
C5 0.01 1.44 1.00 -10.87 -0.02 7.61
N6 -0.67 2.01 2.06 0.85 -1.34 -2.64
Br7 -2.36 1.21 2.37 0.23 0.12 0.11
H8 1.25 -2.08 -1.18 -0.02 -1.64 -0.53
H9 0.41 -1.13 -2.54 0.03 -1.19 1.42
H10 1.69 0.35 -0.73 -2.86 -2.97 -0.46
H11 -1.21 -0.36 0.37 1.87 2.77 0.68
H12 0.78 1.83 0.87 12.14 6.64 -1.78

C(#COc1ccccc1)COc1ccccc1:

Energy above the relaxed shape: 6.85 eV

atom x y z Fx Fy Fz
C1 -1.48 1.81 -1.27 9.04 4.46 3.38
C2 -0.32 2.38 -0.83 -11.11 -5.59 -4.77
O3 0.64 2.91 -0.25 0.51 2.50 0.18
C4 1.60 2.11 0.28 -4.16 2.73 -2.33
C5 1.46 0.86 0.44 0.34 -8.50 2.30
C6 2.54 0.16 1.06 -6.22 -5.98 -0.27
C7 3.64 0.66 1.54 2.82 3.17 0.33
C8 3.75 2.05 1.38 -0.67 1.50 -1.03
C9 2.57 2.75 0.74 12.04 5.50 3.78
C10 -2.59 1.12 -1.85 -0.79 -0.29 0.41
O11 -3.12 0.15 -0.78 -7.25 12.86 -4.99
C12 -2.50 -0.78 -0.54 10.68 -12.87 1.24
C13 -2.96 -1.69 0.41 0.53 -2.33 2.79
C14 -2.19 -2.89 0.92 -1.29 3.77 -4.37
C15 -1.12 -3.28 0.13 1.30 -2.48 3.79
C16 -0.51 -2.41 -0.78 -3.62 2.10 -0.30
C17 -1.11 -1.23 -1.27 -3.42 0.34 2.94
H18 0.53 0.30 0.41 -0.04 0.20 -0.74
H19 2.24 -1.00 1.38 0.96 2.95 -1.25
H20 4.43 0.09 1.94 0.47 -0.48 0.49
H21 4.76 2.52 1.64 -2.09 -0.14 -0.39
H22 2.85 3.86 0.52 -1.28 -2.09 0.41
H23 -2.39 0.58 -2.77 0.11 -0.30 0.40
H24 -3.36 1.87 -2.11 -0.19 -0.69 0.65
H25 -3.92 -1.48 0.94 0.96 0.09 -0.64
H26 -2.67 -3.41 1.69 -0.21 -1.00 0.95
H27 -0.58 -4.29 0.60 -0.95 2.64 -1.83
H28 0.27 -2.70 -1.32 3.28 -1.32 -1.65
H29 -0.74 -0.55 -2.05 0.25 -0.75 0.52